# Reaction enthalpies from bond strengths, calculated (isolated molecules, 298.15 K, bond dissociation enthalpies in kJ/mol, ±1.9 kJ/mol)

CC1COC1=O + CCl → CCC1COC1=O + Cl: ΔH -31 kJ/mol
  broken: C-H in CC1COC1=O 425, C-Cl in CCl 350
  formed: C-C in CCC1COC1=O 375, H-Cl in Cl 431